Geometry, computed (isolated molecules, Å, at the energy minimum)

C=CC[C@@](N)([SiH3])C#N, C5H10N2Si:

18
C5H10N2Si
C -0.104 -2.157 1.781
C 0.660 -1.225 1.214
C 0.193 0.168 0.920
C 0.050 0.420 -0.596
N -0.983 -0.473 -1.127
Si -0.557 2.198 -0.895
C 1.359 0.240 -1.248
N 2.375 0.117 -1.792
H -1.120 -1.939 2.086
H 0.269 -3.154 1.964
H 1.674 -1.469 0.915
H 0.897 0.894 1.333
H -0.784 0.337 1.373
H -1.031 -0.411 -2.135
H -0.767 -1.434 -0.887
H -0.898 2.334 -2.323
H -1.745 2.409 -0.052
H 0.512 3.145 -0.531

Rotational constants (GHz): 2.275, 1.233, 0.991

C=CCC[C@@](C)(N)C#N, C7H12N2:

21
C7H12N2
C 1.662 2.274 -2.044
C 1.429 1.888 -0.791
C 0.210 1.140 -0.350
C 0.575 -0.247 0.172
C -0.588 -1.038 0.780
C -1.695 -1.298 -0.236
N -0.067 -2.327 1.225
C -1.154 -0.263 1.915
N -1.582 0.319 2.819
H 2.564 2.803 -2.313
H 0.950 2.069 -2.834
H 2.164 2.106 -0.024
H -0.294 1.701 0.443
H -0.485 1.061 -1.186
H 0.984 -0.858 -0.633
H 1.356 -0.152 0.931
H -2.166 -0.372 -0.556
H -1.264 -1.805 -1.097
H -2.463 -1.936 0.199
H 0.663 -2.194 1.914
H -0.798 -2.869 1.667

Rotational constants (GHz): 2.675, 0.876, 0.788

C=CCC[C@@](N)(C#N)[S@](C)=O, C7H12N2OS:

23
C7H12N2OS
C -1.402 0.319 3.814
C -1.319 -0.454 2.733
C -1.214 0.063 1.333
C 0.097 -0.370 0.681
C 0.212 0.074 -0.779
N -0.799 -0.545 -1.585
C 0.183 1.528 -0.901
N 0.222 2.679 -1.010
S 1.938 -0.527 -1.316
C 2.027 0.305 -2.900
O 1.675 -1.959 -1.613
H -1.406 1.398 3.731
H -1.473 -0.104 4.805
H -1.316 -1.533 2.852
H -2.041 -0.312 0.729
H -1.280 1.153 1.340
H 0.187 -1.459 0.689
H 0.945 0.032 1.240
H -0.539 -1.521 -1.716
H -0.877 -0.113 -2.496
H 1.153 0.042 -3.495
H 2.923 -0.076 -3.383
H 2.104 1.380 -2.751

Rotational constants (GHz): 1.615, 0.553, 0.477

CC#C[C@@](N)(C#N)CC(F)(F)F, C7H7F3N2:

19
C7H7F3N2
C 3.675 -0.352 -0.070
C 2.217 -0.338 -0.127
C 1.014 -0.331 -0.180
C -0.454 -0.316 -0.247
N -0.853 -0.208 -1.648
C -0.943 -1.576 0.379
N -1.331 -2.578 0.806
C -0.942 0.918 0.535
C -2.434 1.053 0.730
F -2.926 0.127 1.552
F -3.120 0.963 -0.420
F -2.710 2.249 1.260
H 4.033 0.308 0.717
H 4.094 -0.018 -1.016
H 4.037 -1.358 0.133
H -0.408 -0.944 -2.180
H -1.854 -0.312 -1.741
H -0.498 0.921 1.528
H -0.598 1.793 -0.011

Rotational constants (GHz): 1.506, 0.532, 0.482